## Calculated proton affinity by substituent (isolated molecules, 298.15 K, ±0.5 kcal/mol)

| substituent | molecule | product | proton affinity (kcal/mol) |
| --- | --- | --- | --- |
| 4-cyanophenyl | N#Cc1ccc(CP(=O)(O)O)cc1 | N#Cc1ccc(CP(O)(O)=[OH+])cc1 | 202.3 |
| methylsulfonyl | CS(=O)(=O)CP(=O)(O)O | CS(=O)(=O)CP(O)(O)=[OH+] | 203.3 |
| silyl | O=P(O)(O)C[SiH3] | OP(O)(=[OH+])C[SiH3] | 207.0 |
| 4-fluorophenyl | O=P(O)(O)Cc1ccc(F)cc1 | OP(O)(=[OH+])Cc1ccc(F)cc1 | 207.2 |
| isopropenyl | C=C(C)CP(=O)(O)O | C=C(C)CP(O)(O)=[OH+] | 208.1 |
| 2-thienyl | O=P(O)(O)Cc1cccs1 | OP(O)(=[OH+])Cc1cccs1 | 208.9 |
| tert-butyl | CC(C)(C)CP(=O)(O)O | CC(C)(C)CP(O)(O)=[OH+] | 209.0 |
| cyclobutyl | O=P(O)(O)CC1CCC1 | OP(O)(=[OH+])CC1CCC1 | 209.7 |